# Calculated electron affinities of radicals (isolated molecules, 298.15 K, from a machine-learned potential, ±2 kJ/mol)

{"radical": "C#CCCCC[O]", "anion": "C#CCCCC[O-]", "electron_affinity_kj_per_mol": 192.8}
{"radical": "C#CCC[CH]S(C)(=O)=O", "anion": "C#CCC[CH-]S(C)(=O)=O", "electron_affinity_kj_per_mol": 209.5}
{"radical": "C#CCCCS([CH2])(=O)=O", "anion": "C#CCCCS([CH2-])(=O)=O", "electron_affinity_kj_per_mol": 217.6}
{"radical": "[C]#CCCCCO", "anion": "[C-]#CCCCCO", "electron_affinity_kj_per_mol": 321.0}
{"radical": "[C]#CCCCS(C)(=O)=O", "anion": "[C-]#CCCCS(C)(=O)=O", "electron_affinity_kj_per_mol": 335.7}